Electron affinities of radicals (calculated, isolated molecules, 298.15 K, machine-learned potential, ±0.5 kcal/mol)

radical                           anion                              electron affinity (kcal/mol)
FC(F)(F)c1coc([S])n1              FC(F)(F)c1coc([S-])n1              74.6
O=C1[CH]C(C2CC2)CCN1[N+](=O)[O-]  O=C1[CH-]C(C2CC2)CCN1[N+](=O)[O-]  53.6